Binding of pairs of molecules, calculated (isolated molecules, best geometry found, against the relaxed molecules far apart, ±0.1 kcal/mol)

pair,interaction energy (kcal/mol),closest contact
O/N=C/Cl with C,-1.8,H···H 2.19 Å
O=C(CBr)NO with CBr,-5.0,O···H 2.37 Å
CO/C=C(/C)O with O,-7.4,O···H 1.86 Å
Oc1ccccn1 with OO,-13.1,N···H 1.80 Å